Deprotonation enthalpies (computed, isolated molecules, 298.15 K, ±0.02 eV)

OCCOc1cccc(Cc2ccccc2)c1:

| ion formed | atom | deprotonation enthalpy (eV) |
| --- | --- | --- |
| [O-]CCOc1cccc(Cc2ccccc2)c1 | O | 15.679 |

O=C(O)C1CC(=O)N(O)C1:

| ion formed | atom | deprotonation enthalpy (eV) |
| --- | --- | --- |
| O=C([O-])C1CC(=O)N(O)C1 | O | 14.368 |
| O=C(O)C1[CH-]C(=O)N(O)C1 | C | 15.084 |
| O=C(O)[C-]1CC(=O)N(O)C1 | C | 15.307 |